# Proton affinities, calculated (gas phase, 298.15 K, ±2 kJ/mol)

## COC(=O)CC(C)NC(C)=O

ion formed: atom | proton affinity (kJ/mol)
- COC(=O)CC(C)NC(C)=[OH+]: O | 927.8

## COC(=O)c1cncc(N(C)c2nnno2)c1C(C)(C)C

- COC(=O)c1c[nH+]cc(N(C)c2nnno2)c1C(C)(C)C: N | 921.7
- COC(=O)c1cncc(N(C)c2[nH+]nno2)c1C(C)(C)C: N | 886.0
- COC(=O)c1cncc(N(C)c2n[nH+]no2)c1C(C)(C)C: N | 831.1
- COC(=[OH+])c1cncc(N(C)c2nnno2)c1C(C)(C)C: O | 823.7
- COC(=O)c1cncc(N(C)c2nn[nH+]o2)c1C(C)(C)C: N | 807.3
- COC(=O)c1cncc([NH+](C)c2nnno2)c1C(C)(C)C: N | 795.9

## O=Cc1cc(Cl)nc(CO)n1

- O=Cc1cc(Cl)nc(CO)[nH+]1: N | 896.1
- O=Cc1cc(Cl)[nH+]c(CO)n1: N | 880.5
- OCc1nc(Cl)cc(C=[OH+])n1: O | 795.4

## OB(O)c1conn1

- OB(O)c1con[nH+]1: N | 824.4
- OB(O)c1co[nH+]n1: N | 775.8

## CC(=O)Nc1ccc2cc(S(C)(=O)=O)oc2c1

- CC(=[OH+])Nc1ccc2cc(S(C)(=O)=O)oc2c1: O | 881.5
- CC(=O)Nc1ccc2cc(S(C)(=O)=[OH+])oc2c1: O | 837.2

## N#Cc1nc2cnc(CN)cc2s1

- N#Cc1nc2c[nH+]c(CN)cc2s1: N | 944.1
- N#Cc1nc2cnc(C[NH3+])cc2s1: N | 923.6
- N#Cc1[nH+]c2cnc(CN)cc2s1: N | 853.0
- [NH+]#Cc1nc2cnc(CN)cc2s1: N | 786.0

## COc1cc([N+](=O)[O-])oc1C(=O)O

- COc1cc([N+](=O)[O-])oc1C(O)=[OH+]: O | 838.0